**Bond dissociation enthalpies, computed (gas phase, 298.15 K, machine-learned potential, ±0.5 kcal/mol)**

COCN(C)C(=O)CF

bond	radicals formed	bond dissociation enthalpy (kcal/mol)
C-O	[CH3] + CN(C[O])C(=O)CF	84.4
C-O	C[O] + [CH2]N(C)C(=O)CF	81.9
C-N	[CH2]OC + C[N]C(=O)CF	90.4
C-N	COC[N]C(=O)CF + [CH3]	90.9
C-N	C[N]COC + O=[C]CF	91.8
C-C	COCN(C)[C]=O + [CH2]F	83.0
C-F	[CH2]C(=O)N(C)COC + [F]	105.2
C-H	[CH2]OCN(C)C(=O)CF + [H]	96.6
C-H	CO[CH]N(C)C(=O)CF + [H]	95.1
C-H	[CH2]N(COC)C(=O)CF + [H]	94.3
C-H	COCN(C)C(=O)[CH]F + [H]	94.3

C=NCC1CO1

bond	radicals formed	bond dissociation enthalpy (kcal/mol)
C-N	C=[N] + [CH2]C1CO1	70.9
C-C	[CH2]N=C + [CH]1CO1	83.8
C-H	[CH]=NCC1CO1 + [H]	97.8
C-H	C=N[CH]C1CO1 + [H]	84.3
C-H	C=NC[C]1CO1 + [H]	102.9
C-H	C=NCC1[CH]O1 + [H]	103.5

COC(C)=NCC=O

bond	radicals formed	bond dissociation enthalpy (kcal/mol)
C-O	[CH3] + CC([O])=NCC=O	73.4
C-O	C[O] + C[C]=NCC=O	97.2
C-C	CO[C]=NCC=O + [CH3]	96.1
C-N	COC(C)=[N] + [CH2]C=O	72.6
C-C	[CH2]N=C(C)OC + [CH]=O	72.1
C-H	[CH2]OC(C)=NCC=O + [H]	99.2
C-H	[CH2]C(=NCC=O)OC + [H]	95.8
C-H	COC(C)=N[CH]C=O + [H]	79.2
C-H	COC(C)=NC[C]=O + [H]	89.0